Computed geometry and vibrations (gas phase, Å, at the energy minimum):

COC1(/C=N\c2cccc(O)c2)CCCCC1, C14H19NO2

36
COC1(/C=N\c2cccc(O)c2)CCCCC1
H -2.913 -0.141 -1.037
C 3.027 0.870 -1.875
O -1.830 -2.063 0.324
H 3.426 3.664 0.688
C 0.493 -1.880 0.703
H -0.004 0.631 -0.543
H -1.714 2.130 0.604
C -2.459 1.344 0.449
H -2.053 -2.266 -1.737
H -3.261 -0.327 1.540
C -0.780 -0.114 -0.712
H -3.428 1.836 0.361
C -0.789 -1.091 0.465
O 3.056 2.918 1.164
H -2.445 -3.668 -0.725
H 3.604 2.904 -1.454
C 2.177 -0.394 -0.019
H -2.100 1.278 -1.683
H -2.636 0.953 2.569
C 2.378 0.698 0.820
C 3.207 1.980 -1.055
H -0.750 -3.235 -1.019
H -0.515 -0.630 -1.636
C -2.455 0.401 1.646
C -1.127 -0.342 1.758
H 2.397 -1.186 -2.000
H -0.319 0.365 1.957
H -1.154 -1.059 2.581
C 2.528 -0.320 -1.368
H 0.282 -2.849 1.158
N 1.720 -1.611 0.521
C -1.757 -2.838 -0.855
C -2.128 0.591 -0.836
H 2.149 0.635 1.874
H 3.285 0.938 -2.922
C 2.889 1.879 0.295

Harmonic vibrations (cm^-1): 26, 43, 61, 104, 126, 150, 167, 195, 227, 234, 274, 306, 316, 335, 347, 393, 403, 430, 455, 469, 513, 520, 528, 538, 605, 617, 690, 706, 731, 756, 789, 796, 840, 864, 871, 885, 905, 937, 952, 957, 977, 977, 992, 1014, 1052, 1090, 1102, 1103, 1119, 1140, 1156, 1174, 1177, 1180, 1190, 1213, 1221, 1259, 1288, 1300, 1310, 1314, 1327, 1341, 1363, 1375, 1389, 1391, 1394, 1419, 1475, 1478, 1488, 1490, 1496, 1504, 1507, 1508, 1519, 1523, 1636, 1662, 1728, 3004, 3016, 3038, 3038, 3047, 3057, 3066, 3076, 3082, 3084, 3086, 3098, 3109, 3135, 3173, 3192, 3204, 3207, 3840
Zero-point energy: 813 kJ/mol
Entropy at 298.15 K (vibrations below 60 cm^-1 counted as 60): 520.0 J/(mol K)
Rotational constants (GHz): 0.749, 0.329, 0.287

CO[C@@]1(/C=N/c2ccnnc2CCO)OCC[C@H]1[Si](C)(C)C, C15H25N3O3Si

47
CO[C@@]1(/C=N/c2ccnnc2CCO)OCC[C@H]1[Si](C)(C)C
C 1.790 -1.333 3.017
N 0.531 -3.405 -3.893
C 1.820 3.106 2.322
H -0.752 4.210 0.604
H 2.168 -2.070 2.307
C 2.188 1.661 -0.347
H 0.689 4.582 -0.337
C -2.146 -1.300 -2.502
O 1.334 -0.155 2.364
H -2.510 -0.985 -4.596
H 0.998 -1.776 3.618
C -3.030 -1.413 -3.734
H -3.940 -0.838 -3.572
H 0.514 -2.227 0.740
C 0.094 -0.261 1.685
H -1.855 2.296 2.507
H 2.306 2.313 2.889
O -0.886 -0.841 2.520
H 2.742 0.854 0.132
N -0.634 -2.783 -3.685
H -2.617 -3.209 -4.211
H -0.477 3.407 -0.942
C 0.224 -1.724 -1.721
H -1.982 -0.250 -2.250
H 2.607 -1.022 3.662
H -2.663 -1.745 -1.647
H 2.904 2.422 -0.663
H 1.131 3.629 2.986
C 0.015 3.777 -0.041
H 2.583 3.822 2.011
H 1.701 1.263 -1.237
C 1.430 -2.356 -1.932
C 1.525 -3.193 -3.043
H -0.433 1.794 3.434
Si 0.945 2.407 0.828
C -1.127 1.498 2.648
C -1.785 0.174 2.998
H -1.088 1.061 0.540
H -1.929 0.021 4.065
O -3.432 -2.739 -3.996
H 2.273 -2.188 -1.277
C -0.805 -1.961 -2.655
N 0.013 -0.810 -0.680
H 2.441 -3.721 -3.268
H -2.741 0.053 2.485
C -0.368 1.148 1.359
C 0.234 -1.195 0.509

Harmonic vibrations (cm^-1): 10, 28, 32, 45, 50, 61, 76, 100, 103, 109, 141, 152, 160, 166, 174, 177, 186, 188, 201, 211, 215, 222, 230, 250, 293, 300, 336, 348, 370, 416, 436, 473, 535, 563, 583, 594, 613, 616, 631, 635, 680, 698, 701, 710, 725, 761, 769, 774, 797, 839, 863, 865, 870, 876, 885, 894, 918, 952, 954, 971, 976, 980, 1023, 1049, 1059, 1071, 1074, 1102, 1105, 1129, 1149, 1180, 1181, 1207, 1216, 1218, 1229, 1233, 1258, 1261, 1267, 1280, 1284, 1285, 1292, 1347, 1352, 1370, 1391, 1395, 1400, 1411, 1449, 1456, 1462, 1463, 1466, 1467, 1470, 1471, 1473, 1480, 1497, 1510, 1510, 1522, 1533, 1593, 1615, 1719, 3019, 3023, 3028, 3028, 3029, 3032, 3043, 3043, 3059, 3066, 3074, 3101, 3105, 3107, 3107, 3108, 3110, 3110, 3123, 3124, 3125, 3149, 3188, 3202, 3745
Zero-point energy: 1025 kJ/mol
Entropy at 298.15 K (vibrations below 60 cm^-1 counted as 60): 705.6 J/(mol K)
Rotational constants (GHz): 0.390, 0.146, 0.142

CO[C@@]1(/C=N\c2ccnnc2CCO)OCC[C@@H]1[Si](C)(C)C, C15H25N3O3Si

47
CO[C@@]1(/C=N\c2ccnnc2CCO)OCC[C@@H]1[Si](C)(C)C
C -3.285 -1.716 -0.052
Si 2.715 1.084 0.510
H -0.380 -1.417 -4.400
H 2.516 -1.323 -0.145
H -3.289 -3.872 -0.126
H -1.883 1.391 3.532
O -2.216 -3.272 1.550
H 0.874 2.626 0.739
H -1.261 3.015 -0.861
H 0.458 -0.859 1.857
C -1.785 0.916 2.561
H -4.285 -1.529 -0.441
C -0.035 -0.609 0.919
C -0.905 -1.463 -3.456
O -0.585 1.427 1.990
O -1.312 1.052 -0.195
H -1.461 1.752 -2.101
H 3.604 3.400 0.433
H -4.190 -3.182 1.223
H 0.867 -1.382 -2.218
C -0.957 -1.477 -1.091
C -3.281 -3.084 0.634
H 0.857 1.086 -1.899
C 3.119 -0.468 -0.451
C 2.990 0.817 2.337
C 0.570 1.923 -1.261
H 4.866 2.223 0.074
H -1.741 -0.168 2.695
H 4.048 0.640 2.539
C 0.944 1.671 0.205
H 2.979 -0.318 -1.523
N -0.333 -1.581 0.162
H 4.167 -0.729 -0.295
C -0.212 -1.431 -2.249
H 2.434 -0.038 2.722
H 2.680 1.694 2.907
H -2.643 1.167 1.940
N -2.225 -1.554 -3.548
C -2.356 -1.605 -1.227
H 1.028 2.829 -1.655
C -0.271 0.884 0.733
C -0.943 2.020 -1.182
H -3.057 -0.948 0.687
H 3.683 2.647 -1.160
N -2.940 -1.630 -2.422
C 3.816 2.467 -0.092
H -1.386 -3.078 1.101

Harmonic vibrations (cm^-1): 31, 34, 38, 49, 60, 73, 83, 112, 123, 126, 135, 150, 164, 166, 182, 185, 191, 195, 198, 212, 218, 241, 253, 266, 290, 327, 345, 369, 424, 430, 458, 482, 509, 523, 545, 561, 613, 623, 632, 658, 676, 681, 701, 704, 730, 752, 767, 777, 814, 838, 854, 862, 866, 872, 876, 882, 914, 947, 969, 970, 980, 983, 1011, 1044, 1068, 1074, 1093, 1099, 1105, 1118, 1141, 1178, 1184, 1193, 1208, 1212, 1226, 1232, 1249, 1251, 1277, 1278, 1290, 1293, 1300, 1305, 1346, 1354, 1385, 1388, 1407, 1412, 1451, 1457, 1458, 1458, 1462, 1470, 1472, 1474, 1477, 1478, 1495, 1502, 1520, 1524, 1527, 1585, 1610, 1739, 3012, 3016, 3019, 3026, 3026, 3031, 3035, 3061, 3063, 3100, 3101, 3102, 3109, 3110, 3111, 3112, 3114, 3119, 3119, 3121, 3122, 3155, 3185, 3204, 3753
Zero-point energy: 1026 kJ/mol
Entropy at 298.15 K (vibrations below 60 cm^-1 counted as 60): 693.4 J/(mol K)
Rotational constants (GHz): 0.402, 0.201, 0.175